**Computed electron affinities of radicals (isolated molecules, 298.15 K, ±1.8 kJ/mol)**

{"radical": "CON(Cl)C([O])=O", "anion": "CON(Cl)C(=O)[O-]", "electron_affinity_kj_per_mol": 395}